One bond to hydrogen stretched or pressed: computed positions (Å) and forces (eV/Å, ±0.009); atoms in the order of the SMILES, hydrogens last

| molecule | bond | relaxed length (Å) | length (Å) | force on H, away from its neighbour (eV/Å) | energy above the relaxed shape (eV) |
| --- | --- | --- | --- | --- | --- |
| C[S@](=O)[C@H]1COC(=O)[C@H]1N | C1–H11 | 1.089 | 1.306 | -3.961 | 0.526 |

C[S@](=O)[C@H]1COC(=O)[C@H]1N

atom x y z Fx Fy Fz
C1 -2.255 -0.935 -0.458 -1.043 2.567 -2.062
S2 -1.344 -0.182 0.889 -0.163 0.127 -0.205
O3 -2.209 0.896 1.430 0.054 -0.023 0.048
C4 -0.106 0.688 -0.151 0.050 -0.011 0.032
C5 0.510 1.793 0.695 0.002 0.015 -0.034
O6 1.582 1.165 1.428 0.024 -0.026 0.019
C7 1.934 0.012 0.831 -0.010 0.007 -0.009
O8 2.760 -0.739 1.259 -0.011 0.015 -0.004
C9 1.119 -0.175 -0.444 0.016 0.001 0.022
N10 0.899 -1.582 -0.708 -0.038 0.039 -0.007
H11 -2.673 0.010 -1.256 1.232 -2.884 2.420
H12 -3.103 -1.443 -0.006 -0.087 0.138 -0.108
H13 -1.606 -1.645 -0.963 -0.014 0.091 -0.139
H14 -0.622 1.079 -1.026 -0.027 -0.014 0.003
H15 0.930 2.582 0.070 -0.007 -0.016 0.011
H16 -0.191 2.214 1.410 -0.002 0.006 0.008
H17 1.695 0.323 -1.234 -0.007 -0.001 0.005
H18 1.600 -2.113 -0.206 0.030 -0.025 0.016
H19 1.009 -1.788 -1.690 -0.002 -0.007 -0.016